**Enthalpies of isomers, computed (isolated molecules, 298.15 K)**

C12H10F4O (±0.7 kcal/mol):

isomer: enthalpy above the lowest of these (kcal/mol)
- Fc1ccc(C2=CCC[C@H]2OC(F)(F)F)cc1: 0.0
- C=CO[C@H](/C=C\F)c1ccc(C(F)(F)F)cc1: 30.7

C8H16OSi2 (±0.2 kcal/mol):

- C=C/C=C(\[SiH3])C(=O)[Si](C)(C)C: 0.0
- C=C/C=C(/[SiH3])C(=O)[Si](C)(C)C: 3.3